Reaction energies, calculated (isolated molecules, 298.15 K, ±3 kJ/mol)

reaction	heat of reaction (kJ/mol)	ΔG (kJ/mol)
CC(=O)NC(Cl)NC(=O)CC(C)C + hydrogen chloride (Cl) → CC(=O)NCNC(=O)CC(C)C + chlorine (ClCl)	116	113
ClCOOCc1ccccc1 + hydrogen chloride (Cl) → COOCc1ccccc1 + chlorine (ClCl)	130	127